Bond lengths and angles (calculated, gas phase, atoms numbered as in the SMILES, hydrogens last):

C=C/C=C(/C(=O)C(F)(F)F)c1ccc(N)cc1:

bond	length (Å)
C1=C2	1.341
C2-C3	1.448
C3=C4	1.356
C4-C5	1.480
C5=O6	1.208
C5-C7	1.553
C7-F8	1.320
C7-F9	1.339
C7-F10	1.339
C4-C11	1.479
C11:C12	1.395
C12:C13	1.387
C13:C14	1.396
C14-N15	1.393
C14:C16	1.398
C16:C17	1.385
C17:C11	1.397

angle	value (degrees)
C1-C2-C3	121.7
C2-C3-C4	125.3
C3-C4-C5	120.8
C3-C4-C11	123.1
C5-C4-C11	116.0
C4-C5-O6	123.7
C4-C5-C7	119.5
O6-C5-C7	116.8
C5-C7-F8	110.7
C5-C7-F9	111.3
C5-C7-F10	111.3
F8-C7-F9	107.8
F8-C7-F10	107.9
F9-C7-F10	107.7

C=C/C=C(/C(=O)C(F)F)C(F)F:

bond	length (Å)
C1=C2	1.340
C2-C3	1.447
C3=C4	1.351
C4-C5	1.470
C5=O6	1.216
C5-C7	1.534
C7-F8	1.356
C7-F9	1.355
C4-C10	1.503
C10-F11	1.362
C10-F12	1.362

angle	value (degrees)
C1-C2-C3	120.5
C2-C3-C4	126.0
C3-C4-C5	122.2
C3-C4-C10	122.5
C5-C4-C10	115.3
C4-C5-O6	122.9
C4-C5-C7	120.6
O6-C5-C7	116.5
C5-C7-F8	110.7
C5-C7-F9	110.7
F8-C7-F9	107.6
C4-C10-F11	110.5
C4-C10-F12	110.5
F11-C10-F12	106.5

C=C/C=C(\C(=O)C(F)F)C(F)F:

bond	length (Å)
C1=C2	1.340
C2-C3	1.449
C3=C4	1.350
C4-C5	1.487
C5=O6	1.208
C5-C7	1.541
C7-F8	1.340
C7-F9	1.363
C4-C10	1.506
C10-F11	1.368
C10-F12	1.353

angle	value (degrees)
C1-C2-C3	120.2
C2-C3-C4	128.0
C3-C4-C5	122.6
C3-C4-C10	119.1
C5-C4-C10	118.2
C4-C5-O6	123.6
C4-C5-C7	118.4
O6-C5-C7	118.0
C5-C7-F8	109.3
C5-C7-F9	109.3
F8-C7-F9	107.9
C4-C10-F11	108.9
C4-C10-F12	110.8
F11-C10-F12	107.0

C=C/C=C(/C(=O)C(F)F)c1ccc(F)cc1:

bond	length (Å)
C1=C2	1.341
C2-C3	1.448
C3=C4	1.355
C4-C5	1.478
C5=O6	1.214
C5-C7	1.535
C7-F8	1.356
C7-F9	1.357
C4-C10	1.482
C10:C11	1.395
C11:C12	1.390
C12:C13	1.382
C13-F14	1.342
C13:C15	1.384
C15:C16	1.388
C16:C10	1.397

angle	value (degrees)
C1-C2-C3	121.6
C2-C3-C4	125.5
C3-C4-C5	120.4
C3-C4-C10	123.0
C5-C4-C10	116.6
C4-C5-O6	123.1
C4-C5-C7	120.9
O6-C5-C7	116.0
C5-C7-F8	111.2
C5-C7-F9	110.8
F8-C7-F9	107.5
C4-C10-C11	120.0
C4-C10-C16	121.1
C11-C10-C16	118.9

C=C/C=C(\C(=O)C(F)F)c1ccc(F)cc1:

bond	length (Å)
C1=C2	1.341
C2-C3	1.449
C3=C4	1.353
C4-C5	1.486
C5=O6	1.213
C5-C7	1.537
C7-F8	1.356
C7-F9	1.351
C4-C10	1.480
C10:C11	1.397
C11:C12	1.388
C12:C13	1.383
C13-F14	1.342
C13:C15	1.382
C15:C16	1.389
C16:C10	1.396

angle	value (degrees)
C1-C2-C3	121.1
C2-C3-C4	127.9
C3-C4-C5	120.2
C3-C4-C10	120.8
C5-C4-C10	119.0
C4-C5-O6	124.5
C4-C5-C7	119.1
O6-C5-C7	116.3
C5-C7-F8	110.0
C5-C7-F9	111.5
F8-C7-F9	107.9
C4-C10-C11	120.8
C4-C10-C16	120.4
C11-C10-C16	118.8